# Conformers of N[C@H]1CS[C@H](NC(=O)c2ccccc2)[C@H]2CNCC[C@H]21, calculated (isolated molecules, atoms numbered as in the SMILES, hydrogens last, from a machine-learned potential, ±0.4 kJ/mol)

conformer: shape | ΔE (kJ/mol)
- 1: H21-N1-C2-C3 -177°; S4-C5-N6-C7 139°; C5-N6-C7-O8 4°; N6-C7-C9-C10 25°; hydrogen bond N17-H···O8 2.22 Å | 0.0
- 2: H21-N1-C2-C3 63°; S4-C5-N6-C7 129°; C5-N6-C7-O8 8°; N6-C7-C9-C10 -21° | 10.8
- 3: H21-N1-C2-C3 173°; S4-C5-N6-C7 97°; C5-N6-C7-O8 5°; N6-C7-C9-C10 -23° | 16.7
- 4: H21-N1-C2-C3 -57°; S4-C5-N6-C7 153°; C5-N6-C7-O8 7°; N6-C7-C9-C10 -23° | 22.4
- 5: H21-N1-C2-C3 176°; S4-C5-N6-C7 157°; C5-N6-C7-O8 7°; N6-C7-C9-C10 161° | 22.9